# Geometry and vibrations of CS/C=N\C(=O)CCF, C5H8FNOS (calculated, isolated molecules, Å, at the energy minimum)

17
CS/C=N\C(=O)CCF C5H8FNOS
C 3.649 1.015 -0.554
S 1.843 1.145 -0.582
C 1.496 -0.426 0.055
N 0.359 -0.978 0.294
C -0.788 -0.217 0.005
O -0.754 0.909 -0.450
C -2.075 -0.954 0.274
C -3.273 -0.045 0.337
F -3.223 0.697 1.509
H 4.027 1.932 -0.998
H 3.990 0.171 -1.147
H 4.019 0.939 0.465
H 2.384 -1.014 0.274
H -1.972 -1.528 1.194
H -2.202 -1.680 -0.533
H -4.198 -0.620 0.353
H -3.282 0.654 -0.496

Harmonic vibrations (cm^-1): 24, 49, 90, 105, 140, 155, 248, 270, 319, 366, 435, 563, 617, 690, 730, 772, 878, 910, 922, 972, 998, 1013, 1074, 1114, 1178, 1234, 1292, 1352, 1373, 1409, 1436, 1447, 1484, 1488, 1512, 1557, 1731, 3048, 3056, 3074, 3113, 3121, 3134, 3153, 3154
Zero-point energy: 3.521 eV
Entropy at 298.15 K (vibrations below 60 cm^-1 counted as 60): 425.0 J/(mol K)
Rotational constants (GHz): 4.185, 0.586, 0.547